Calculated binding of pairs of molecules (gas phase, best geometry found, against the relaxed molecules far apart, ±0.4 kJ/mol):

| pair | binding energy (kJ/mol) |
| --- | --- |
| C#CC/C=N/N with chloromethane (CCl) | 17.9 |
| methanol (CO) with chlorine (ClCl) | 15.8 |